Calculated conformers (isolated molecules, atoms numbered as in the SMILES, hydrogens last, ±0.4 kJ/mol)

CS(=O)(=O)[C@H]1[C@@H](Cl)S[C@]2(F)CCC[C@H]12:

| conformer | shape | ΔE (kJ/mol) |
| --- | --- | --- |
| 1 | C1-S2-C5-C6 -82° | 0.00 |
| 2 | C1-S2-C5-C6 38° | 2.68 |
| 3 | C1-S2-C5-C6 39° | 5.66 |
| 4 | C1-S2-C5-C6 153° | 8.64 |
| 5 | C1-S2-C5-C6 -45° | 16.74 |

CS(=O)(=O)[C@H]1[C@@H](Cl)S[C@]2(F)CCC[C@@H]12:

| conformer | shape | ΔE (kJ/mol) |
| --- | --- | --- |
| 1 | C1-S2-C5-C6 -44° | 0.00 |
| 2 | C1-S2-C5-C6 86° | 9.61 |
| 3 | C1-S2-C5-C6 164° | 17.12 |
| 4 | C1-S2-C5-C6 -155° | 24.02 |